# Computed reaction energies (isolated molecules, 298.15 K, ±0.04 eV)

{"reaction": "CC#CC1COC(=O)C1c1ccc(OC)cc1 + O[N+](=O)[O-] -> CC#CC1COC(=O)C1c1ccc(OC)c([N+](=O)[O-])c1 + O", "type": "nitration of the aromatic ring with nitric acid", "delta_h_ev": -1.101, "gibbs_energy_of_reaction_ev": -1.025}
{"reaction": "CC(=O)C1C(=O)OCC1[SiH3] + CO -> COC(C)(O)C1C(=O)OCC1[SiH3]", "type": "addition of methanol to the carbonyl group", "delta_h_ev": -0.514, "gibbs_energy_of_reaction_ev": 0.111}